Enthalpies of homolysis, calculated (gas phase, 298.15 K, ±0.6 kcal/mol)

**CC(=O)OC(CC#N)c1ccco1**

bond: radicals formed, enthalpy of homolysis (kcal/mol)
C-C: [CH2]C(OC(C)=O)c1ccco1 + [C]#N, 121.4
C-H: CC(=O)OC(CC#N)c1[c]cco1 + [H] (hydrogen atom), 121.0
C-H: CC(=O)OC(CC#N)c1c[c]co1 + [H] (hydrogen atom), 120.3
C-H: CC(=O)OC(CC#N)c1cc[c]o1 + [H] (hydrogen atom), 120.0
C-C: CC(=O)O[CH]CC#N + [c]1ccco1, 111.2
C-O: C[C]=O (acetyl radical) + N#CCC([O])c1ccco1, 102.0
C-H: [CH2]C(=O)OC(CC#N)c1ccco1 + [H] (hydrogen atom), 98.7
C-H: CC(=O)OC([CH]C#N)c1ccco1 + [H] (hydrogen atom), 95.7
C-C: [CH3] (methyl radical) + N#CCC(O[C]=O)c1ccco1, 95.2
C-H: CC(=O)O[C](CC#N)c1ccco1 + [H] (hydrogen atom), 87.0
C-O: CC([O])=O + N#CC[CH]c1ccco1, 73.8
C-C: CC(=O)O[CH]c1ccco1 + [CH2]C#N, 69.7

**CC(=O)OC(CC(=O)O)CC1CC1**

O-H: CC(=O)OC(CC([O])=O)CC1CC1 + [H] (hydrogen atom), 110.4
C-O: CC(=O)OC(C[C]=O)CC1CC1 + [OH] (hydroxyl radical), 109.7
C-H: CC(=O)OC(CC(=O)O)CC1[CH]C1 + [H] (hydrogen atom), 108.9
C-H: CC(=O)OC(C[C]1CC1)CC(=O)O + [H] (hydrogen atom), 106.9
C-O: C[C]=O (acetyl radical) + [O]C(CC(=O)O)CC1CC1, 100.3
C-C: [CH2]C(CC(=O)O)OC(C)=O + [CH]1CC1, 100.3
C-H: CC(=O)O[C](CC(=O)O)CC1CC1 + [H] (hydrogen atom), 99.6
C-H: [CH2]C(=O)OC(CC(=O)O)CC1CC1 + [H] (hydrogen atom), 98.5
C-H: CC(=O)OC([CH]C1CC1)CC(=O)O + [H] (hydrogen atom), 97.5
C-H: CC(=O)OC([CH]C(=O)O)CC1CC1 + [H] (hydrogen atom), 96.1
C-C: [CH3] (methyl radical) + O=[C]OC(CC(=O)O)CC1CC1, 94.1
C-C: [CH2]C(CC1CC1)OC(C)=O + O=[C]O, 93.8
C-O: CC([O])=O + O=C(O)C[CH]CC1CC1, 90.8
C-C: CC(=O)O[CH]CC(=O)O + [CH2]C1CC1, 87.9
C-C: CC(=O)O[CH]CC1CC1 + [CH2]C(=O)O, 86.0